Heats of reaction, calculated (isolated molecules, 298.15 K, from a machine-learned potential, ±2 kJ/mol)

reaction	heat of reaction (kJ/mol)	ΔG (kJ/mol)	log10 K
O=CCC=CCS + Br = O=CCC(Br)CCS	-71	-24	4.2